Reaction thermochemistry, computed (gas phase, 298.15 K, ±2 kJ/mol):

reaction: heat of reaction (kJ/mol); Gibbs energy of reaction (kJ/mol)
NC(N)CC(F)(F)F = N=C(N)CC(F)(F)F + [H][H] (hydrogen): 58.1; 21.9
N=C(N)C(Cl)C(F)(F)F + Cl (hydrogen chloride) = N=C(N)CC(F)(F)F + ClCl (chlorine): 96.7; 94.5
CCC(F)(F)F + N=CN = N=C(N)CC(F)(F)F + C (methane): -15.4; -6.5
CC(=N)N + CC(F)(F)F = N=C(N)CC(F)(F)F + C (methane): 5.7; 13.3
N=C(N)CC(F)(F)Cl + Cl (hydrogen chloride) = N=C(N)CC(F)F + ClCl (chlorine): 121.5; 117.4
CC(=N)N + CC(F)F = N=C(N)CC(F)F + C (methane): -1.5; 8.4
NC(N)CC(F)F = N=C(N)CC(F)F + [H][H] (hydrogen): 57.4; 21.6
N=C(N)C(Cl)C(F)F + Cl (hydrogen chloride) = N=C(N)CC(F)F + ClCl (chlorine): 104.1; 101.5